Conformers (computed, gas phase, atoms numbered as in the SMILES, hydrogens last, ±0.4 kJ/mol)

FC(F)C1=C[C@H]2C=CC[C@@H]1C2:

| conformer | shape | ΔE (kJ/mol) |
| --- | --- | --- |
| 1 | F1-C2-C4-C5 123° | 0.00 |
| 2 | F1-C2-C4-C5 -3° | 3.39 |

C[C@](F)(CCl)c1c(O[C@@]2(C)SCc3[nH]ccc3[C@H]2F)cnnc1O:

| conformer | shape | ΔE (kJ/mol) |
| --- | --- | --- |
| 1 | C1-C2-C4-Cl5 -176°; C1-C2-C6-C7 -102°; C6-C7-O8-C9 -158°; C7-O8-C9-C10 -81°; N22-C23-O24-H40 -1° | 0.00 |
| 2 | C1-C2-C4-Cl5 -74°; C1-C2-C6-C7 -166°; C6-C7-O8-C9 -135°; C7-O8-C9-C10 23°; N22-C23-O24-H40 0° | 6.87 |
| 3 | C1-C2-C4-Cl5 -70°; C1-C2-C6-C7 20°; C6-C7-O8-C9 144°; C7-O8-C9-C10 -38°; N22-C23-O24-H40 -1° | 13.61 |
| 4 | C1-C2-C4-Cl5 -176°; C1-C2-C6-C7 -103°; C6-C7-O8-C9 -113°; C7-O8-C9-C10 158°; N22-C23-O24-H40 -1° | 14.99 |